Geometry (computed, isolated molecules, Å, at the energy minimum)

23
C8H9N3O3
C -2.3904 -0.9220 0.8907
C -1.9158 -2.2309 1.0237
N 2.3621 2.2398 -2.2085
H -4.3665 -1.3939 0.9131
C 2.8135 1.6893 -0.8573
O 1.5167 1.6254 -2.8304
C 0.7650 0.9625 0.1407
O 2.9278 3.2561 -2.5693
H 3.8369 1.3687 -1.0225
H -4.0510 0.2262 0.6817
H -2.6107 -3.0290 1.2496
H 2.0800 -0.2515 -0.8499
N -3.7353 -0.6333 1.0978
O 0.4569 2.1186 0.3476
C 0.3415 -1.4921 0.5940
C -1.4816 0.0969 0.6106
H -0.2140 -3.5220 1.0025
C -0.1294 -0.1868 0.4539
H -1.8103 1.1226 0.5103
H 2.7741 2.5406 -0.1887
C -0.5642 -2.5069 0.8809
H 1.3957 -1.7182 0.5228
N 1.9992 0.6397 -0.3932

Structure: Nc1cccc(C(=O)NC[N+](=O)[O-])c1

22
C9H7BrF3NO
F 1.9983 -3.4021 0.0821
C 1.6106 -1.0899 -0.0780
C 0.3273 -0.5768 -0.2144
H -3.7459 1.4908 -1.8830
H 2.9088 1.1927 2.0522
H 3.5429 -0.8610 0.8232
H 0.6002 2.0995 1.8308
F 3.2208 -2.2919 -1.2933
C 1.9934 -2.3668 -0.7673
H -1.7146 0.3066 -1.4411
C -1.3914 1.1905 0.3890
F 1.1514 -2.6758 -1.7581
C -0.0263 0.5858 0.4676
Br -4.6583 -0.1752 -0.2862
N -2.0973 0.9363 -0.7599
H -3.6755 2.1122 -0.1961
C 0.9038 1.2124 1.2943
C 2.1873 0.6981 1.4189
O -1.8340 1.8936 1.2746
H -0.3858 -1.1098 -0.8270
C -3.4615 1.2853 -0.8598
C 2.5459 -0.4547 0.7317

Structure: O=C(NCBr)c1cccc(C(F)(F)F)c1

29
C12H12F3NO
O -1.3835 1.7809 -0.2975
C -4.5561 0.1407 0.3101
H 4.1957 -0.5879 0.8224
F -3.9101 0.4120 1.4410
C 2.1666 -0.4280 0.0941
C 3.3119 0.0271 0.9159
H 3.7807 0.4027 3.0562
C 0.0266 -1.3313 -1.4842
H -2.4846 -1.0461 -1.0992
H -3.6305 1.6665 -0.8357
H -4.4122 0.3778 -1.7823
H 2.0538 0.7511 2.5900
N -2.5142 -0.0466 -1.0111
C 2.2909 -1.5707 -0.6982
C 3.0806 0.6466 2.2725
H -0.7754 -1.6675 -2.1267
H 4.5783 1.8387 1.1490
C -1.3731 0.6129 -0.6385
C 1.2346 -2.0160 -1.4839
H 3.2285 -2.1108 -0.7037
F -5.7524 0.7309 0.3640
C 3.5541 1.4996 1.1394
C 0.9518 0.2561 0.0800
H 2.8487 2.1828 0.6902
C -3.7937 0.5950 -0.9132
C -0.1150 -0.1912 -0.6927
F -4.7636 -1.1865 0.2803
H 1.3573 -2.8928 -2.1036
H 0.8043 1.1538 0.6653

Structure: O=C(NCC(F)(F)F)c1cccc(C2CC2)c1

23
C9H8F3NOS
C 1.6023 -0.2814 2.5352
C -0.3628 -0.9536 -1.8658
C 0.8508 0.1869 3.7591
F -0.3912 -0.2888 3.8021
H -0.5741 -2.5529 -3.9870
H -1.9456 1.2054 -3.9440
C -1.4713 0.8286 -3.0481
H 0.9929 1.1278 1.0823
S -1.1083 -1.4367 -4.4910
H 1.6178 -1.3683 2.5323
N 0.9579 0.1569 1.3312
H 2.6207 0.0973 2.6096
O 0.4490 -1.9390 0.6417
C 0.4001 -0.7365 0.4614
H -1.7943 2.6287 -1.9405
C -0.2585 -0.1394 -0.7412
H -0.7445 1.7811 0.1186
F 1.4807 -0.1981 4.8712
F 0.7649 1.5271 3.7877
H 0.0277 -1.9599 -1.8076
C -0.7727 1.1555 -0.7628
C -0.9614 -0.4717 -3.0250
C -1.3800 1.6309 -1.9198

Structure: O=C(NCC(F)(F)F)c1cccc(S)c1

26
C11H12BrNO
H 3.2537 -4.0232 -0.3340
Br -1.0579 -3.7897 -2.8162
C 2.3605 -2.0819 -0.1593
C -0.0695 2.0712 0.6582
C -2.0646 3.5363 1.3930
H -3.5461 1.9783 0.8191
H -1.4852 3.7809 2.2707
C 0.2487 -1.7876 -1.2889
C 1.2735 -1.2771 -0.4927
C 0.3237 -3.1029 -1.7256
H 1.4268 -4.9405 -1.7382
C -1.4464 2.6028 0.3976
C 1.2714 0.1317 0.0213
N 0.0614 0.7404 0.0921
H -2.3336 1.4407 2.0682
H -0.7704 0.1795 0.0379
H -2.6848 4.3357 1.0195
H -1.6827 2.7793 -0.6432
H 0.1231 2.0477 1.7351
H 3.1506 -1.6555 0.4409
C 2.4140 -3.3970 -0.5998
C -2.5778 2.1277 1.2706
O 2.3051 0.6916 0.3491
C 1.3927 -3.9200 -1.3871
H -0.5827 -1.1715 -1.6002
H 0.6963 2.7032 0.2120

Structure: O=C(NCC1CC1)c1cccc(Br)c1

29
C12H12F3NO
F 1.4585 -5.0889 0.3987
H -0.6567 2.8477 1.1210
C 0.6836 4.5795 -0.4208
H -0.0987 5.0295 0.1727
C -0.7831 -0.9904 -0.0437
C 0.8956 -4.1547 1.1737
F 1.8830 -3.5228 1.8178
H 0.6605 -1.4907 1.4824
C 0.3570 2.4626 1.0267
C -1.6087 -1.5005 -1.0428
C -1.5941 -2.8568 -1.3412
H -0.7457 -4.7740 -0.8611
H -2.2540 -0.8150 -1.5722
C -0.8428 0.4868 0.2109
C 1.0637 3.1620 -0.1014
H -2.2281 -3.2442 -2.1252
F 0.1772 -4.8035 2.1009
C 0.2938 3.4657 -1.3540
C -0.7644 -3.7178 -0.6341
H 2.1083 2.9047 -0.2227
H 1.0754 0.4726 0.8817
H -0.7421 3.1630 -1.3695
C 0.0467 -3.2103 0.3755
O -1.8202 1.1408 -0.1155
H 1.4647 5.2555 -0.7315
N 0.2405 1.0272 0.8247
H 0.8750 2.6311 1.9713
C 0.0415 -1.8539 0.6748
H 0.8137 3.3945 -2.2969

Structure: O=C(NCC1CC1)c1cccc(C(F)(F)F)c1